Calculated interaction energies (gas phase, molecules kept rigid in the shapes that they have in contact, zero with the same shapes far apart, ±0.1 kcal/mol)

C=CCC[SiH3] and CBr, Si···Br

distance (Å): interaction energy (kcal/mol)
- 3.61: -1.8
- 3.81: -2.9
- 4.01: -3.1
- 4.21: -3.0
- 4.41: -2.6
- 4.71: -2.0
- 5.01: -1.5
- 5.51: -0.9
- 6.01: -0.5
- 7.01: -0.2
- 8.01: -0.1
- 10.01: 0.0

C#CC[C@@H](N)[SiH3] and c1ccncc1, H···N

- 1.81: -3.4
- 2.01: -5.7
- 2.21: -6.3
- 2.41: -6.0
- 2.61: -5.3
- 2.91: -4.2
- 3.21: -3.3
- 3.71: -2.1
- 4.21: -1.3
- 5.21: -0.6
- 6.21: -0.3
- 8.21: -0.1

ClCC1=CCC1 and ClC(Cl)Cl, Cl···H

- 2.27: -3.7
- 2.47: -5.1
- 2.67: -5.5
- 2.87: -5.3
- 3.07: -4.9
- 3.37: -4.1
- 3.67: -3.3
- 4.17: -2.2
- 4.67: -1.4
- 5.67: -0.5
- 6.67: -0.2
- 8.67: 0.0

NC[C@@H](Cl)CF and c1ccsc1, C···S

- 3.42: -2.5
- 3.62: -4.6
- 3.82: -5.1
- 4.02: -4.8
- 4.22: -4.3
- 4.52: -3.3
- 4.82: -2.5
- 5.32: -1.6
- 5.82: -1.0
- 6.82: -0.4
- 7.82: -0.2
- 9.82: -0.1

C=CCCCO and N, H···N

- 1.55: -2.9
- 1.75: -6.8
- 1.95: -7.6
- 2.15: -7.1
- 2.35: -6.2
- 2.65: -4.8
- 2.95: -3.6
- 3.45: -2.2
- 3.95: -1.4
- 4.95: -0.6
- 5.95: -0.3
- 7.95: -0.1

CS(C)=O and ClCl, O···Cl

- 2.18: -2.2
- 2.38: -5.3
- 2.58: -6.0
- 2.78: -5.6
- 2.98: -4.9
- 3.28: -3.7
- 3.58: -2.7
- 4.08: -1.5
- 4.58: -0.9
- 5.58: -0.3
- 6.58: -0.1
- 8.58: 0.0